**Computed conformers (gas phase, atoms numbered as in the SMILES, hydrogens last, ±0.004 eV)**

O=C1O[C@H](C2CC2)C[C@@H]1S

conformer	shape	ΔE (eV)
1	O3-C4-C5-C6 151°; C8-C9-S10-H20 -152°	0.000
2	O3-C4-C5-C6 -38°; C8-C9-S10-H20 -154°	0.014
3	O3-C4-C5-C6 83°; C8-C9-S10-H20 60°	0.068
4	O3-C4-C5-C6 35°; C8-C9-S10-H20 -86°	0.075

CCOCC(C)(C)[C@H]1c2nnsc2[C@](Cl)(C(=O)NC#N)S[C@@H]1N

conformer	shape	ΔE (eV)
1	C1-C2-O3-C4 179°; C2-O3-C4-C5 -172°; O3-C4-C5-C6 -58°; C4-C5-C8-C9 80°; C13-C14-C16-O17 -30°; hydrogen bond N23-H···O17 2.29 Å	0.000
2	C1-C2-O3-C4 180°; C2-O3-C4-C5 178°; O3-C4-C5-C6 -66°; C4-C5-C8-C9 -63°; C13-C14-C16-O17 118°; hydrogen bond N18-H···N23 1.86 Å	0.043
3	C1-C2-O3-C4 63°; C2-O3-C4-C5 159°; O3-C4-C5-C6 -65°; C4-C5-C8-C9 -71°; C13-C14-C16-O17 -31°; hydrogen bond N23-H···O17 2.29 Å	0.092
4	C1-C2-O3-C4 165°; C2-O3-C4-C5 178°; O3-C4-C5-C6 173°; C4-C5-C8-C9 -28°; C13-C14-C16-O17 -29°; hydrogen bond N23-H···O17 2.25 Å	0.133
5	C1-C2-O3-C4 73°; C2-O3-C4-C5 172°; O3-C4-C5-C6 -54°; C4-C5-C8-C9 -160°; C13-C14-C16-O17 -31°	0.154